## Bonds broken and formed, computed (gas phase, 298.15 K, bond dissociation enthalpies in kJ/mol, from a machine-learned potential, ±1.5 kJ/mol)

NCS + [H][H] → CS + N; broken C-N in NCS 339.2, H-H in [H][H] 435.4; formed C-H in CS 396.7, N-H in N 448.6; ΔH 774.6 - 845.3 = -70.7 kJ/mol